# Bond dissociation enthalpies (calculated, isolated molecules, 298.15 K, some bonds left out, from a machine-learned potential, ±1.9 kJ/mol)

## N#Cc1ccc(C=S)cc1

| bond | radicals formed | bond dissociation enthalpy (kJ/mol) |
| --- | --- | --- |
| C-C | [C]#N + S=Cc1cc[c]cc1 | 555 |
| C-C | N#Cc1cc[c]cc1 + [CH]=S | 424 |
| C-H | N#Cc1[c]cc(C=S)cc1 + [H] | 480 |
| C-H | N#Cc1c[c]c(C=S)cc1 + [H] | 477 |
| C-H | N#Cc1ccc([C]=S)cc1 + [H] | 379 |

## O=C(O)C=S

| bond | radicals formed | bond dissociation enthalpy (kJ/mol) |
| --- | --- | --- |
| C-O | O=[C]C=S + [OH] | 364 |
| C-C | O=[C]O + [CH]=S | 344 |
| C-H | O=C(O)[C]=S + [H] | 379 |